# Proton affinities of COC(=O)CC(C)(C)N (computed, isolated molecules, 298.15 K, ±0.5 kcal/mol)

ion formed             atom  proton affinity (kcal/mol)
COC(=O)CC(C)(C)[NH3+]  N     230.4